## Electron affinities of radicals, computed (gas phase, 298.15 K, ±0.02 eV)

| radical | anion | electron affinity (eV) |
| --- | --- | --- |
| [CH2]C(=O)CC(=N)OC | [CH2-]C(=O)CC(=N)OC | 2.303 |
| COC(=N)[CH]C(C)=O | COC(=N)[CH-]C(C)=O | 2.537 |